# Electron affinities of radicals, computed (gas phase, 298.15 K, from a machine-learned potential, ±0.5 kcal/mol)

radical	anion	electron affinity (kcal/mol)
CN(C)CC([NH])O	CN(C)CC([NH-])O	31.5
CN(CBr)C(=O)C[NH]	CN(CBr)C(=O)C[NH-]	36.6
COC(=O)[CH]C(F)F	COC(=O)[CH-]C(F)F	58.2